# Conformers (calculated, isolated molecules, atoms numbered as in the SMILES, hydrogens last, ±0.4 kJ/mol)

## CCCO[C@H](C)C(=O)c1ccncc1

conformer: shape, ΔE (kJ/mol)
- 1: C1-C2-C3-O4 62°; C2-C3-O4-C5 177°; C3-O4-C5-C6 -171°; O4-C5-C7-O8 -142°; C5-C7-C9-C10 7°, 0.00
- 2: C1-C2-C3-O4 -63°; C2-C3-O4-C5 180°; C3-O4-C5-C6 -171°; O4-C5-C7-O8 -143°; C5-C7-C9-C10 5°, 1.21
- 3: C1-C2-C3-O4 -65°; C2-C3-O4-C5 168°; C3-O4-C5-C6 59°; O4-C5-C7-O8 127°; C5-C7-C9-C10 -13°, 5.23
- 4: C1-C2-C3-O4 -62°; C2-C3-O4-C5 178°; C3-O4-C5-C6 -169°; O4-C5-C7-O8 15°; C5-C7-C9-C10 11°, 6.74
- 5: C1-C2-C3-O4 178°; C2-C3-O4-C5 170°; C3-O4-C5-C6 63°; O4-C5-C7-O8 132°; C5-C7-C9-C10 -11°, 6.94

## CCCO[C@H](CC#N)O[C@]1(Cl)CN[C@](C)(C(F)(F)F)S1

- 1: C1-C2-C3-O4 -64°; C2-C3-O4-C5 -175°; C3-O4-C5-C6 57°; O4-C5-C6-C7 -82°; O4-C5-O9-C10 -72°, 0.00
- 2: C1-C2-C3-O4 -63°; C2-C3-O4-C5 177°; C3-O4-C5-C6 -110°; O4-C5-C6-C7 -55°; O4-C5-O9-C10 -56°, 2.60
- 3: C1-C2-C3-O4 178°; C2-C3-O4-C5 165°; C3-O4-C5-C6 58°; O4-C5-C6-C7 -77°; O4-C5-O9-C10 -74°; hydrogen bond N13-H···O4 2.09 Å, 10.64
- 4: C1-C2-C3-O4 -63°; C2-C3-O4-C5 172°; C3-O4-C5-C6 -168°; O4-C5-C6-C7 63°; O4-C5-O9-C10 -135°, 10.69
- 5: C1-C2-C3-O4 -178°; C2-C3-O4-C5 -167°; C3-O4-C5-C6 -64°; O4-C5-C6-C7 -50°; O4-C5-O9-C10 -71°; hydrogen bond N13-H···O4 2.08 Å, 13.39

## CCCO[C@H](CC#N)O[C@]1(Cl)CN[C@@](C)(C(F)(F)F)S1

- 1: C1-C2-C3-O4 -62°; C2-C3-O4-C5 -179°; C3-O4-C5-C6 -91°; O4-C5-C6-C7 -59°; O4-C5-O9-C10 -97°, 0.00
- 2: C1-C2-C3-O4 64°; C2-C3-O4-C5 178°; C3-O4-C5-C6 -172°; O4-C5-C6-C7 -60°; O4-C5-O9-C10 -136°, 6.83
- 3: C1-C2-C3-O4 -63°; C2-C3-O4-C5 178°; C3-O4-C5-C6 -115°; O4-C5-C6-C7 -56°; O4-C5-O9-C10 -56°, 8.18
- 4: C1-C2-C3-O4 -67°; C2-C3-O4-C5 -84°; C3-O4-C5-C6 -83°; O4-C5-C6-C7 -57°; O4-C5-O9-C10 -52°, 14.97
- 5: C1-C2-C3-O4 58°; C2-C3-O4-C5 76°; C3-O4-C5-C6 -171°; O4-C5-C6-C7 -65°; O4-C5-O9-C10 -144°, 25.28

## CCCO[C@H](CC#N)O[C@@]1(Cl)CN[C@](C)(C(F)(F)F)S1

- 1: C1-C2-C3-O4 -62°; C2-C3-O4-C5 -178°; C3-O4-C5-C6 -115°; O4-C5-C6-C7 60°; O4-C5-O9-C10 -94°, 0.00
- 2: C1-C2-C3-O4 177°; C2-C3-O4-C5 86°; C3-O4-C5-C6 -137°; O4-C5-C6-C7 68°; O4-C5-O9-C10 -74°, 1.88
- 3: C1-C2-C3-O4 -180°; C2-C3-O4-C5 -173°; C3-O4-C5-C6 -99°; O4-C5-C6-C7 -66°; O4-C5-O9-C10 -102°, 5.78
- 4: C1-C2-C3-O4 176°; C2-C3-O4-C5 79°; C3-O4-C5-C6 -132°; O4-C5-C6-C7 64°; O4-C5-O9-C10 -69°, 5.79
- 5: C1-C2-C3-O4 60°; C2-C3-O4-C5 176°; C3-O4-C5-C6 -98°; O4-C5-C6-C7 175°; O4-C5-O9-C10 -66°, 8.63

## CCCO[C@H](CC#N)O[C@@]1(Cl)CN[C@@](C)(C(F)(F)F)S1

- 1: C1-C2-C3-O4 62°; C2-C3-O4-C5 92°; C3-O4-C5-C6 -138°; O4-C5-C6-C7 65°; O4-C5-O9-C10 -78°, 0.00
- 2: C1-C2-C3-O4 -64°; C2-C3-O4-C5 178°; C3-O4-C5-C6 58°; O4-C5-C6-C7 165°; O4-C5-O9-C10 -80°, 0.60
- 3: C1-C2-C3-O4 178°; C2-C3-O4-C5 169°; C3-O4-C5-C6 54°; O4-C5-C6-C7 51°; O4-C5-O9-C10 -101°, 2.71
- 4: C1-C2-C3-O4 179°; C2-C3-O4-C5 -108°; C3-O4-C5-C6 66°; O4-C5-C6-C7 -77°; O4-C5-O9-C10 -94°, 3.09
- 5: C1-C2-C3-O4 179°; C2-C3-O4-C5 -174°; C3-O4-C5-C6 -96°; O4-C5-C6-C7 175°; O4-C5-O9-C10 -90°, 6.02

## CCCO[C@H](CN)C[C@H]1CCCC[C@@H](SC)C1

- 1: C1-C2-C3-O4 -178°; C2-C3-O4-C5 -175°; C3-O4-C5-C6 -153°; O4-C5-C6-N7 59°; C5-C6-N7-H28 65°, 0.00
- 2: C1-C2-C3-O4 -60°; C2-C3-O4-C5 -82°; C3-O4-C5-C6 -89°; O4-C5-C6-N7 -60°; C5-C6-N7-H28 49°, 4.85
- 3: C1-C2-C3-O4 -177°; C2-C3-O4-C5 -85°; C3-O4-C5-C6 -89°; O4-C5-C6-N7 -61°; C5-C6-N7-H28 175°, 7.61
- 4: C1-C2-C3-O4 -176°; C2-C3-O4-C5 -72°; C3-O4-C5-C6 -125°; O4-C5-C6-N7 56°; C5-C6-N7-H28 -52°, 7.94